Enthalpies of isomers of C10H10BrN, calculated (gas phase, 298.15 K, ±0.2 kcal/mol)

| isomer | ΔH relative to the lowest isomer listed (kcal/mol) |
| --- | --- |
| Nc1ccc(/C=C/C=C\Br)cc1 | 0.0 |
| Nc1ccc(/C=C/C=C/Br)cc1 | 0.7 |
| Nc1ccc(/C=C\C=C/Br)cc1 | 2.7 |
| Nc1ccc(/C=C\C=C\Br)cc1 | 3.1 |